Geometry, computed (isolated molecules, Å, at the energy minimum):

C[C@H]1N[C@H](/C=N\O)CCS1, C6H12N2OS

Rotational constants (GHz): 2.168, 0.732, 0.614

22
C6H12N2OS
H -0.9350 -1.7839 1.4276
H -1.9980 0.2484 0.5086
C 1.1299 1.3246 -2.5123
H 2.1638 1.1974 -2.8268
H 0.5402 1.4812 1.4545
C 0.8192 -1.7346 0.1814
C -0.9191 0.1125 0.4241
N -0.7073 0.7682 2.8098
H -1.1152 0.5159 -1.5614
C -0.6372 -1.3981 0.4527
H 0.9778 -2.8111 0.1963
S 1.3364 -1.1684 -1.4575
H 0.4834 0.9373 -3.3005
H 1.5219 0.9701 -0.4314
H 0.9205 2.3842 -2.3798
O -1.8219 -0.0808 2.9369
N -0.5019 0.7921 -0.8040
C -0.3057 0.8221 1.6005
C 0.8677 0.5866 -1.2163
H -1.2578 -1.8784 -0.3064
H 1.4737 -1.2932 0.9358
H -2.0355 0.0080 3.8681

C[C@H]1N[C@@H](/C=N/O)CCS1, C6H12N2OS

Rotational constants (GHz): 2.269, 0.615, 0.512

22
C6H12N2OS
H 0.8629 -0.3002 -4.7174
C 1.0693 1.6334 0.9915
S -0.4857 1.4641 1.9006
H -1.4296 -0.2014 -0.3014
H 1.9245 1.2541 -0.9419
H -2.8703 -0.2223 1.6799
H 0.2744 -1.9864 -1.9583
H -2.0934 -0.4765 3.2443
H 1.8547 1.1038 1.5349
C 0.9673 1.1183 -0.4360
O 0.6678 -0.9529 -4.0418
N 0.7793 -0.2082 -2.8599
H 1.3137 2.6938 1.0072
H 1.3590 -0.9191 0.0874
C -0.7256 -0.3245 1.5853
C -2.0526 -0.7342 2.1878
N -0.6777 -0.6797 0.1854
H 0.0949 -0.8474 2.0816
C 0.5938 -0.3601 -0.4658
C 0.5409 -0.9384 -1.8462
H 0.2223 1.6911 -0.9895
H -2.1897 -1.8074 2.0726

C[C@H]1N[C@@H](/C=N\O)CCS1, C6H12N2OS

Rotational constants (GHz): 2.203, 0.683, 0.562

22
C6H12N2OS
N 0.5229 0.3627 -0.8948
H 2.5026 1.0955 0.5539
H 0.1424 0.1398 -3.5228
H -0.2672 -0.1673 2.3983
H 2.5564 -1.7718 3.0931
H -0.4518 1.3553 1.5171
C -0.6920 -0.0441 -1.5616
H -0.6999 1.5901 -2.9584
H 0.6384 -1.2551 0.3885
H -1.6323 0.1877 -3.4880
S -2.2222 0.4985 -0.7100
H -2.6180 0.1401 1.5849
C 0.6566 -0.1643 0.4614
N 2.6505 -0.3236 1.9289
O 1.9434 -1.4266 2.4409
C -0.4625 0.2674 1.4172
C -1.8241 -0.1882 0.9167
H -1.8632 -1.2780 0.8624
H 0.5518 1.3777 -0.8684
C 1.9993 0.2403 0.9894
H -0.7056 -1.1360 -1.5748
C -0.7255 0.5001 -2.9740

C[C@H]1N[C@@H](/C=N/OC=O)N[C@H]2SCCC[C@H]12, C10H17N3O2S

Rotational constants (GHz): 1.098, 0.197, 0.172

33
C10H17N3O2S
H -0.7533 0.4879 -1.4908
H 1.6881 0.5845 -4.3399
H 0.9713 -0.9411 1.6528
O -3.3724 -0.9886 6.1399
C 1.2188 0.8803 -2.2631
O -2.1040 -1.3816 4.3570
H -2.6875 0.4950 4.9132
N -1.4734 -0.6229 3.3435
C -2.7762 -0.5552 5.2059
H 0.7553 3.1565 -0.6625
H 1.5017 1.0925 0.4518
H -0.8889 -2.4774 2.6472
H 2.3245 -1.5133 -3.1842
H 1.0650 1.9483 -2.4161
C 0.0735 2.6305 0.0017
H -1.2782 -1.5396 -0.0625
H -0.9416 2.7242 -0.3832
C 1.0181 0.1573 -3.5903
C 1.2897 -1.3333 -3.4831
H 1.1280 -1.8354 -4.4358
H 1.5678 -1.2527 -0.5828
C -0.8781 -1.3979 2.5328
C -0.0955 -0.8169 1.3956
H -0.0045 0.3115 -3.9400
C 0.2866 0.3770 -1.1639
C 0.4440 1.1658 0.1437
H -0.4313 1.1008 2.0067
N -0.3021 -1.6267 0.2098
H 0.1150 3.1235 0.9734
S 0.1949 -2.1656 -2.3109
C 0.5213 -1.1101 -0.8770
N -0.4337 0.5666 1.1467
H 2.2574 0.7561 -1.9354

C[C@H]1N[C@H](CCCc2nc(B(O)O)ns2)CC[C@@H]1O, C11H20BN3O3S

Rotational constants (GHz): 0.740, 0.155, 0.147

39
C11H20BN3O3S
H -1.0549 -1.9796 5.4623
H -1.5149 0.7931 -1.4564
H -2.4867 -0.9854 1.5845
H 0.8693 3.4262 -2.6739
N 0.4718 0.5421 -0.9049
N -0.3923 -0.6193 3.5376
C -0.8093 -0.0365 -1.3323
H 2.3102 -0.7840 -3.8662
N 1.9138 -0.7158 3.4145
H -0.6696 2.6252 -2.3804
H -0.7654 0.9539 -3.9698
C -2.0905 -0.2441 0.8887
O -0.3016 -2.3553 5.9254
H 0.2855 3.2103 -1.0202
C -0.1784 0.1143 2.4717
H -0.5139 -1.5445 0.1666
O 2.2248 -0.2773 -3.0563
C -1.2641 0.7707 1.6843
H 2.0989 1.6292 -1.5414
H 1.6090 1.4658 -3.9887
H 1.1135 -0.2310 -0.7558
H -2.0319 -1.6725 -0.6912
C -0.6880 -0.7659 -2.6694
C 1.0889 1.4244 -1.9015
H 0.0871 -0.4076 -4.6640
C 1.2423 0.7378 -3.2573
S 1.4969 0.2120 2.1196
H 2.7634 -2.0683 5.3028
H -2.9481 0.2815 0.4622
C 0.8038 -1.0690 4.0375
H -0.0604 -1.6498 -2.5271
H -1.6710 -1.1142 -2.9930
C -1.3445 -0.9557 -0.2367
O 2.0325 -2.4032 5.8282
B 0.8509 -1.9834 5.3222
H -1.9146 1.2777 2.3977
H -0.8316 1.5116 1.0165
C 0.3448 2.7465 -2.0031
C -0.0756 0.1401 -3.7324